Bond dissociation enthalpy by substituent, computed (gas phase, 298.15 K, from a machine-learned potential, ±2 kJ/mol)

{"substituent": "isopropyl", "molecule": "CCCCCCC(C)C", "product": "[CH2]CCC + [CH2]CC(C)C", "bond_dissociation_enthalpy_kj_per_mol": 368}
{"substituent": "H", "molecule": "hexane (CCCCCC)", "product": "[CH2]C + [CH2]CCC", "bond_dissociation_enthalpy_kj_per_mol": 370}
{"substituent": "dimethylamino", "molecule": "CCCCCCN(C)C", "product": "[CH2]CCC + [CH2]CN(C)C", "bond_dissociation_enthalpy_kj_per_mol": 370}
{"substituent": "methyl", "molecule": "CCCCCCC", "product": "[CH2]CC + [CH2]CCC", "bond_dissociation_enthalpy_kj_per_mol": 371}
{"substituent": "amino", "molecule": "CCCCCCN", "product": "[CH2]CCC + [CH2]CN", "bond_dissociation_enthalpy_kj_per_mol": 371}
{"substituent": "vinyl", "molecule": "C=CCCCCCC", "product": "[CH2]CC=C + [CH2]CCC", "bond_dissociation_enthalpy_kj_per_mol": 373}
{"substituent": "phenyl", "molecule": "CCCCCCc1ccccc1", "product": "[CH2]CCC + [CH2]Cc1ccccc1", "bond_dissociation_enthalpy_kj_per_mol": 374}
{"substituent": "trifluoromethyl", "molecule": "CCCCCCC(F)(F)F", "product": "[CH2]CCC + [CH2]CC(F)(F)F", "bond_dissociation_enthalpy_kj_per_mol": 377}
{"substituent": "acetoxy", "molecule": "CCCCCCOC(C)=O", "product": "[CH2]CCC + [CH2]COC(C)=O", "bond_dissociation_enthalpy_kj_per_mol": 377}
{"substituent": "methylsulfonyloxy", "molecule": "CCCCCCOS(C)(=O)=O", "product": "[CH2]CCC + [CH2]COS(C)(=O)=O", "bond_dissociation_enthalpy_kj_per_mol": 378}
{"substituent": "cyano", "molecule": "CCCCCCC#N", "product": "[CH2]CCC + [CH2]CC#N", "bond_dissociation_enthalpy_kj_per_mol": 379}
{"substituent": "nitro", "molecule": "CCCCCC[N+](=O)[O-]", "product": "[CH2]CCC + [CH2]C[N+](=O)[O-]", "bond_dissociation_enthalpy_kj_per_mol": 380}

{"substituent": "cyclobutyl", "molecule": "ClC(CCc1cccs1)C1CCC1", "product": "ClC([CH]Cc1cccs1)C1CCC1 + [H]", "bond_dissociation_enthalpy_kj_per_mol": 413}
{"substituent": "isopropyl", "molecule": "CC(C)C(Cl)CCc1cccs1", "product": "CC(C)C(Cl)[CH]Cc1cccs1 + [H]", "bond_dissociation_enthalpy_kj_per_mol": 413}
{"substituent": "H", "molecule": "ClCCCc1cccs1", "product": "ClC[CH]Cc1cccs1 + [H]", "bond_dissociation_enthalpy_kj_per_mol": 413}
{"substituent": "4-fluorophenyl", "molecule": "Fc1ccc(C(Cl)CCc2cccs2)cc1", "product": "Fc1ccc(C(Cl)[CH]Cc2cccs2)cc1 + [H]", "bond_dissociation_enthalpy_kj_per_mol": 413}
{"substituent": "phenyl", "molecule": "ClC(CCc1cccs1)c1ccccc1", "product": "ClC([CH]Cc1cccs1)c1ccccc1 + [H]", "bond_dissociation_enthalpy_kj_per_mol": 413}
{"substituent": "propargyl", "molecule": "C#CCC(Cl)CCc1cccs1", "product": "C#CCC(Cl)[CH]Cc1cccs1 + [H]", "bond_dissociation_enthalpy_kj_per_mol": 415}
{"substituent": "methoxymethyl", "molecule": "COCC(Cl)CCc1cccs1", "product": "COCC(Cl)[CH]Cc1cccs1 + [H]", "bond_dissociation_enthalpy_kj_per_mol": 416}
{"substituent": "difluoromethyl", "molecule": "FC(F)C(Cl)CCc1cccs1", "product": "FC(F)C(Cl)[CH]Cc1cccs1 + [H]", "bond_dissociation_enthalpy_kj_per_mol": 419}

{"substituent": "hydroxymethyl", "molecule": "COc1cccc(C(=O)NCCO)c1", "product": "COc1[c]ccc(C(=O)NCCO)c1 + [H]", "bond_dissociation_enthalpy_kj_per_mol": 472}
{"substituent": "tert-butyl", "molecule": "COc1cccc(C(=O)NCC(C)(C)C)c1", "product": "COc1[c]ccc(C(=O)NCC(C)(C)C)c1 + [H]", "bond_dissociation_enthalpy_kj_per_mol": 475}
{"substituent": "acetamido", "molecule": "COc1cccc(C(=O)NCNC(C)=O)c1", "product": "COc1[c]ccc(C(=O)NCNC(C)=O)c1 + [H]", "bond_dissociation_enthalpy_kj_per_mol": 475}
{"substituent": "phenyl", "molecule": "COc1cccc(C(=O)NCc2ccccc2)c1", "product": "COc1[c]ccc(C(=O)NCc2ccccc2)c1 + [H]", "bond_dissociation_enthalpy_kj_per_mol": 475}
{"substituent": "carbamoyl", "molecule": "COc1cccc(C(=O)NCC(N)=O)c1", "product": "COc1[c]ccc(C(=O)NCC(N)=O)c1 + [H]", "bond_dissociation_enthalpy_kj_per_mol": 475}
{"substituent": "H", "molecule": "CNC(=O)c1cccc(OC)c1", "product": "CNC(=O)c1cc[c]c(OC)c1 + [H]", "bond_dissociation_enthalpy_kj_per_mol": 475}
{"substituent": "ethynyl", "molecule": "C#CCNC(=O)c1cccc(OC)c1", "product": "C#CCNC(=O)c1cc[c]c(OC)c1 + [H]", "bond_dissociation_enthalpy_kj_per_mol": 475}
{"substituent": "acetyl", "molecule": "COc1cccc(C(=O)NCC(C)=O)c1", "product": "COc1[c]ccc(C(=O)NCC(C)=O)c1 + [H]", "bond_dissociation_enthalpy_kj_per_mol": 475}
{"substituent": "trifluoromethyl", "molecule": "COc1cccc(C(=O)NCC(F)(F)F)c1", "product": "COc1[c]ccc(C(=O)NCC(F)(F)F)c1 + [H]", "bond_dissociation_enthalpy_kj_per_mol": 475}
{"substituent": "carboxy", "molecule": "COc1cccc(C(=O)NCC(=O)O)c1", "product": "COc1[c]ccc(C(=O)NCC(=O)O)c1 + [H]", "bond_dissociation_enthalpy_kj_per_mol": 475}
{"substituent": "nitro", "molecule": "COc1cccc(C(=O)NC[N+](=O)[O-])c1", "product": "COc1[c]ccc(C(=O)NC[N+](=O)[O-])c1 + [H]", "bond_dissociation_enthalpy_kj_per_mol": 475}
{"substituent": "acetoxy", "molecule": "COc1cccc(C(=O)NCOC(C)=O)c1", "product": "COc1[c]ccc(C(=O)NCOC(C)=O)c1 + [H]", "bond_dissociation_enthalpy_kj_per_mol": 481}